# Calculated reaction enthalpies from bond strengths (gas phase, 298.15 K, bond dissociation enthalpies in kcal/mol, ±0.4 kcal/mol)

CC(=N)[N+](=O)[O-] + N -> CC(=N)N + O=[NH+][O-]
Broken: C-N in CC(=N)[N+](=O)[O-] 59.6, N-H in N 107.2
Formed: C-N in CC(=N)N 96.5, N-H in O=[NH+][O-] 70.4
ΔH = 166.8 - 166.9 = -0.1 kcal/mol